Reaction thermochemistry (computed, gas phase, 298.15 K, from a machine-learned potential, ±0.03 eV)

reaction: type; heat of reaction (eV); ΔG (eV)
O=C(O)NC(=S)Nc1ccccc1 + O[N+](=O)[O-] (nitric acid) → O=C(O)NC(=S)Nc1ccccc1[N+](=O)[O-] + O (water): nitration of the aromatic ring with nitric acid; -1.183; -1.105
CP(C)CC(C)(C)c1ccnnn1 + ClCl (chlorine) → CP(C)CC(C)(C)c1nnncc1Cl + Cl (hydrogen chloride): chlorination of the aromatic ring; -1.036; -1.006
CC(=O)c1cccc(C(=O)CC(F)(F)F)c1 + ClCl (chlorine) → O=C(CCl)c1cccc(C(=O)CC(F)(F)F)c1 + Cl (hydrogen chloride): chlorination of a saturated carbon; -1.033; -0.988
C#Cc1cc[nH]c1 + O[N+](=O)[O-] (nitric acid) → C#Cc1c[nH]cc1[N+](=O)[O-] + O (water): nitration of the aromatic ring with nitric acid; -1.189; -1.133
C=CCc1cccc(C)c1 + Cl (hydrogen chloride) → Cc1cccc(CC(C)Cl)c1: addition of hydrogen chloride to the C=C bond; -0.796; -0.331
COC(=O)C1CCC(=O)C([N+](=O)[O-])C1 + [H][H] (hydrogen) → COC(=O)C1CCC(O)C([N+](=O)[O-])C1: hydrogenation of the C=O bond; -0.861; -0.461
O=C(O)COC(=O)C(O)Cc1ccccc1 + C (methane) → CCc1ccccc1 (ethylbenzene) + O=C(O)COC(=O)CO: exchange of groups with methane; 0.314; 0.150
CCC1Cc2[nH]nnc21 + C (methane) → CC (ethane) + CC1Cc2[nH]nnc21: exchange of groups with methane; 0.146; 0.112